# Conformers, computed (isolated molecules, atoms numbered as in the SMILES, hydrogens last, machine-learned potential, ±0.004 eV)

## OCC#Cc1nnc(SCN(CCl)CNO)[nH]1

conformer: shape | energy above the lowest (eV)
- 1: H18-O1-C2-C3 179°; N7-C8-S9-C10 2°; C8-S9-C10-N11 72°; S9-C10-N11-C12 66°; C10-N11-C12-Cl13 66°; hydrogen bond O16-H···N7 1.92 Å | 0.000
- 2: H18-O1-C2-C3 -57°; N7-C8-S9-C10 -13°; C8-S9-C10-N11 -68°; S9-C10-N11-C12 133°; C10-N11-C12-Cl13 69°; hydrogen bond O16-H···N11 2.20 Å | 0.167
- 3: H18-O1-C2-C3 36°; N7-C8-S9-C10 -140°; C8-S9-C10-N11 -69°; S9-C10-N11-C12 -68°; C10-N11-C12-Cl13 116°; hydrogen bond O1-H···O16 2.15 Å; hydrogen bond N17-H···N11 2.24 Å; hydrogen bond N17-H···O16 2.15 Å | 0.208
- 4: H18-O1-C2-C3 57°; N7-C8-S9-C10 -2°; C8-S9-C10-N11 156°; S9-C10-N11-C12 140°; C10-N11-C12-Cl13 65° | 0.291
- 5: H18-O1-C2-C3 48°; N7-C8-S9-C10 -8°; C8-S9-C10-N11 -167°; S9-C10-N11-C12 84°; C10-N11-C12-Cl13 70° | 0.305

## OC/C(=C\c1ccc2ccccc2c1)C1CCC1

- 1: H19-O1-C2-C3 170°; O1-C2-C3-C4 96°; C3-C4-C5-C6 143°; C2-C3-C15-C16 170° | 0.000
- 2: H19-O1-C2-C3 50°; O1-C2-C3-C4 -108°; C3-C4-C5-C6 -140°; C2-C3-C15-C16 168° | 0.001
- 3: H19-O1-C2-C3 -66°; O1-C2-C3-C4 129°; C3-C4-C5-C6 44°; C2-C3-C15-C16 -168° | 0.009
- 4: H19-O1-C2-C3 -62°; O1-C2-C3-C4 132°; C3-C4-C5-C6 46°; C2-C3-C15-C16 -175° | 0.046
- 5: H19-O1-C2-C3 -48°; O1-C2-C3-C4 107°; C3-C4-C5-C6 -40°; C2-C3-C15-C16 180° | 0.069

## OC/C(=C/c1ccccc1)c1ccncn1

- 1: H17-O1-C2-C3 57°; O1-C2-C3-C4 106°; C3-C4-C5-C6 47°; C2-C3-C11-C12 -141°; hydrogen bond O1-H···N16 2.09 Å | 0.000
- 2: H17-O1-C2-C3 -72°; O1-C2-C3-C4 -134°; C3-C4-C5-C6 47°; C2-C3-C11-C12 -148°; hydrogen bond O1-H···N16 2.28 Å | 0.047
- 3: H17-O1-C2-C3 72°; O1-C2-C3-C4 5°; C3-C4-C5-C6 43°; C2-C3-C11-C12 -131° | 0.091
- 4: H17-O1-C2-C3 175°; O1-C2-C3-C4 -3°; C3-C4-C5-C6 -136°; C2-C3-C11-C12 -138° | 0.107

## OC/C(=N/[C@@]1(/C=N/O)CCO1)c1nnon1

- 1: H17-O1-C2-C3 4°; O1-C2-C3-N4 -2°; C3-N4-C5-C6 99°; N4-C5-C6-N7 116°; C6-N7-O8-H21 180°; hydrogen bond O1-H···N4 2.03 Å | 0.000
- 2: H17-O1-C2-C3 1°; O1-C2-C3-N4 -1°; C3-N4-C5-C6 -62°; N4-C5-C6-N7 122°; C6-N7-O8-H21 -179°; hydrogen bond O1-H···N4 2.01 Å | 0.097
- 3: H17-O1-C2-C3 -69°; O1-C2-C3-N4 125°; C3-N4-C5-C6 97°; N4-C5-C6-N7 116°; C6-N7-O8-H21 180° | 0.136